Tautomeric equilibria, computed (isolated molecules, 298.15 K, machine-learned potential, ±3 kJ/mol):

tautomer A: tautomer B | ΔH (A to B) (kJ/mol) | ΔG (A to B) (kJ/mol) | B at equilibrium (%)
C=C(O)NCCCCCc1ccccc1: CC(=O)NCCCCCc1ccccc1 | -108.1 | -108.0 | >99
CC(O)=NCCCCCc1ccccc1: CC(=O)NCCCCCc1ccccc1 | -59.3 | -59.6 | >99